Computed geometry (gas phase, Å, at the energy minimum)

FC(F)(F)O[C@@H]1CC[C@H]2Sc3c[nH]nc3[C@H]2C1, C10H11F3N2OS:

Rotational constants (GHz): 0.843, 0.257, 0.220

28
FC(F)(F)O[C@@H]1CC[C@H]2Sc3c[nH]nc3[C@H]2C1 C10H11F3N2OS
H -1.582 -1.363 1.957
C -1.016 -1.701 -0.102
C 0.048 -0.072 1.442
H -0.569 3.128 -2.870
F 0.495 1.447 4.561
H 2.002 -0.834 1.128
H 2.088 -0.703 -1.262
H 0.796 -2.659 -0.809
F -1.152 1.752 3.204
O 0.356 0.155 2.841
C 1.116 -0.495 -0.805
H -1.685 -0.925 -0.483
N 0.388 1.843 -1.617
C -0.306 -0.010 -2.730
C -0.820 1.081 -3.387
S -0.284 -1.759 -2.764
N -0.371 2.162 -2.688
F 0.830 2.321 2.618
H -1.552 -2.646 -0.182
H 1.833 0.866 0.694
H -0.598 0.732 1.086
C -0.676 -1.398 1.353
C 0.137 1.391 3.289
C 1.342 -0.105 0.654
C 0.227 -1.747 -0.988
H -1.443 1.190 -4.256
H -0.030 -2.174 1.773
C 0.427 0.523 -1.656

FC(F)(F)O[C@@H]1CCC[C@H](Nc2cc3c(o2)CCCO3)C1, C14H18F3NO3:

Rotational constants (GHz): 0.986, 0.095, 0.093

39
FC(F)(F)O[C@@H]1CCC[C@H](Nc2cc3c(o2)CCCO3)C1 C14H18F3NO3
C 3.010 -0.826 -1.814
H 3.868 -2.688 -1.189
H 1.360 0.354 0.040
C 0.838 -0.219 -0.733
H 1.935 -3.350 0.261
C 0.688 -1.663 -0.255
O -2.416 1.484 3.375
H 0.108 -1.685 0.667
H -0.978 0.040 -1.702
C 4.948 -0.379 -3.075
F 5.056 0.898 -2.682
C -3.818 1.422 3.657
H -5.198 0.698 1.153
H 2.587 -1.799 0.745
H 2.385 -2.833 -2.127
C -0.919 0.895 1.469
H 1.801 0.876 -2.320
C -3.122 1.228 1.094
C 2.052 -2.315 -0.058
H 3.603 -0.249 -1.100
H 0.122 -2.217 -1.011
N -0.431 0.456 -0.961
F 5.724 -1.091 -2.243
H 1.134 -0.681 -2.813
H -4.311 3.224 2.619
C -2.183 1.225 2.063
C -4.660 2.191 2.646
H 0.034 0.801 1.956
H -3.932 1.833 4.656
C -1.207 0.726 0.149
F 5.450 -0.478 -4.293
O 3.687 -0.806 -3.097
H -4.118 0.369 3.667
O -2.523 0.913 -0.112
C -4.552 1.574 1.243
C 2.878 -2.259 -1.339
H -4.871 2.293 0.488
C 1.664 -0.159 -2.011
H -5.694 2.197 2.988

FC(F)(F)O[C@@H]1CCC[C@@]2(Cl)CCCCCS[C@H]12, C12H18ClF3OS:

Rotational constants (GHz): 0.547, 0.267, 0.226

36
FC(F)(F)O[C@@H]1CCC[C@@]2(Cl)CCCCCS[C@H]12 C12H18ClF3OS
H 2.966 0.754 -1.149
S 1.359 1.220 0.574
O -1.340 2.344 0.007
F -2.143 3.848 -1.433
H 1.195 -0.700 2.419
H 3.784 -1.437 -0.532
H 0.458 -0.219 -1.090
Cl -1.369 0.110 2.092
H 3.635 0.784 0.475
H 2.856 -2.864 1.096
H 0.383 -2.407 0.097
F -0.148 4.094 -0.696
H 3.424 -1.434 1.925
H -1.593 -1.812 -1.012
C 2.652 -1.800 1.243
C 1.286 -1.666 1.930
F -1.818 4.345 0.640
C 0.004 0.357 -0.278
H -3.706 -0.555 -1.285
H -2.535 -1.859 0.474
H 2.073 -1.502 -0.811
C 2.814 0.396 -0.130
H -0.235 1.929 -1.687
H -0.630 -2.556 1.508
C -0.875 1.397 -0.983
C -2.866 -0.106 -0.754
C 0.077 -1.890 1.011
C -1.976 -1.198 -0.188
C -2.064 0.776 -1.696
H -3.277 0.495 0.058
C -0.758 -0.674 0.582
C 2.824 -1.125 -0.113
H -1.678 0.175 -2.525
H -2.675 1.567 -2.125
H 1.253 -2.413 2.724
C -1.355 3.626 -0.366